**Vibrations, computed (gas phase, harmonic)**

**O=C(O)c1ccc2c(ccc3ccccc32)n1, C14H9NO2**

Harmonic vibrations (cm^-1): 54, 72, 110, 140, 160, 227, 249, 288, 316, 403, 432, 438, 476, 507, 516, 546, 558, 569, 607, 638, 713, 720, 736, 743, 764, 778, 787, 818, 851, 872, 878, 885, 944, 971, 992, 999, 1004, 1018, 1058, 1108, 1148, 1155, 1165, 1184, 1214, 1241, 1275, 1299, 1325, 1356, 1375, 1388, 1429, 1450, 1472, 1492, 1533, 1574, 1624, 1630, 1652, 1670, 1834, 3180, 3183, 3191, 3201, 3209, 3210, 3217, 3229, 3610
Zero-point energy: 123.9 kcal/mol
Entropy at 298.15 K (vibrations below 60 cm^-1 counted as 60): 457.0 J/(mol K)
Rotational constants (GHz): 1.450, 0.263, 0.223

**O=C(O)c1ccc2cnccc2c1, C10H7NO2**

Harmonic vibrations (cm^-1): 54, 88, 166, 182, 240, 328, 352, 387, 464, 502, 506, 535, 590, 593, 652, 655, 716, 767, 792, 800, 831, 855, 899, 934, 951, 970, 991, 1001, 1056, 1098, 1148, 1176, 1202, 1243, 1279, 1291, 1360, 1383, 1397, 1429, 1438, 1505, 1536, 1621, 1627, 1678, 1800, 3150, 3184, 3186, 3201, 3209, 3219, 3778
Zero-point energy: 94.3 kcal/mol
Entropy at 298.15 K (vibrations below 60 cm^-1 counted as 60): 407.1 J/(mol K)
Rotational constants (GHz): 2.275, 0.486, 0.401

**O=C(O)c1ccc2ncccc2c1, C10H7NO2**

Harmonic vibrations (cm^-1): 56, 89, 167, 177, 244, 332, 364, 401, 477, 491, 508, 538, 588, 602, 627, 645, 723, 757, 781, 804, 811, 871, 903, 928, 969, 974, 1000, 1006, 1046, 1096, 1135, 1161, 1186, 1236, 1261, 1283, 1352, 1383, 1399, 1416, 1462, 1501, 1542, 1617, 1640, 1672, 1798, 3165, 3183, 3202, 3205, 3211, 3219, 3780
Zero-point energy: 94.3 kcal/mol
Entropy at 298.15 K (vibrations below 60 cm^-1 counted as 60): 406.6 J/(mol K)
Rotational constants (GHz): 2.251, 0.494, 0.405